Conformers, computed (isolated molecules, atoms numbered as in the SMILES, hydrogens last, ±0.004 eV)

**C#Cc1cccnc1C=C**

{"conformer": "1", "shape": "N7-C8-C9-C10 1°", "delta_e_ev": 0.000}
{"conformer": "2", "shape": "N7-C8-C9-C10 165°", "delta_e_ev": 0.105}

17
C#Cc1cccnc1C=C conformer 1, 0.000 eV
C -1.2907 -0.8074 2.8679
C -0.8471 -0.2584 1.8885
C -0.3269 0.4157 0.7406
C -0.2947 1.8121 0.7131
C 0.2115 2.4519 -0.4026
C 0.6710 1.6670 -1.4571
N 0.6499 0.3390 -1.4520
C 0.1608 -0.2925 -0.3751
C 0.1480 -1.7609 -0.3932
C 0.6051 -2.4864 -1.4172
H -1.6814 -1.2900 3.7291
H -0.6642 2.3684 1.5623
H 0.2537 3.5290 -0.4620
H 1.0757 2.1306 -2.3478
H -0.2576 -2.2464 0.4837
H 1.0118 -2.0062 -2.2950
H 0.5751 -3.5652 -1.3831

17
C#Cc1cccnc1C=C conformer 2, 0.105 eV
C -0.0280 -2.5675 -1.5130
C 0.0946 -1.6177 -0.7776
C 0.2935 -0.5606 0.1628
C 1.1136 -0.8214 1.2641
C 1.3123 0.1570 2.2204
C 0.6661 1.3744 2.0474
N -0.1203 1.6468 1.0105
C -0.3078 0.7124 0.0625
C -1.1894 1.1661 -1.0224
C -1.3694 0.6252 -2.2314
H -0.1524 -3.3864 -2.1773
H 1.5776 -1.7932 1.3515
H 1.9395 -0.0187 3.0814
H 0.7796 2.1676 2.7752
H -1.7051 2.0832 -0.7682
H -0.8630 -0.2686 -2.5555
H -2.0415 1.1012 -2.9305

**O=C(CF)C(=O)Cc1ccc([N+](=O)[O-])cc1**

{"conformer": "1", "shape": "O1-C2-C3-F4 0°; O1-C2-C5-O6 -172°; C2-C5-C7-C8 80°; C5-C7-C8-C9 -98°; C10-C11-N12-O13 179°", "delta_e_ev": 0.000}
{"conformer": "2", "shape": "O1-C2-C3-F4 1°; O1-C2-C5-O6 174°; C2-C5-C7-C8 -81°; C5-C7-C8-C9 -81°; C10-C11-N12-O13 179°", "delta_e_ev": 0.000}
{"conformer": "3", "shape": "O1-C2-C3-F4 1°; O1-C2-C5-O6 -180°; C2-C5-C7-C8 -174°; C5-C7-C8-C9 -67°; C10-C11-N12-O13 -179°", "delta_e_ev": 0.040}

**C=C[C@H](O)/C=C/Cl**

{"conformer": "1", "shape": "C1-C2-C3-O4 -122°; C2-C3-O4-H12 53°; C2-C3-C5-C6 118°", "delta_e_ev": 0.000}
{"conformer": "2", "shape": "C1-C2-C3-O4 -119°; C2-C3-O4-H12 49°; C2-C3-C5-C6 -116°", "delta_e_ev": 0.036}
{"conformer": "3", "shape": "C1-C2-C3-O4 1°; C2-C3-O4-H12 -74°; C2-C3-C5-C6 13°", "delta_e_ev": 0.037}
{"conformer": "4", "shape": "C1-C2-C3-O4 -7°; C2-C3-O4-H12 -55°; C2-C3-C5-C6 133°", "delta_e_ev": 0.043}
{"conformer": "5", "shape": "C1-C2-C3-O4 10°; C2-C3-O4-H12 54°; C2-C3-C5-C6 -114°", "delta_e_ev": 0.044}

14
C=C[C@H](O)/C=C/Cl conformer 1, 0.000 eV
C -1.3510 1.9006 0.5736
C -0.2922 1.0930 0.5712
C -0.3591 -0.3537 0.1747
O 0.0849 -1.1894 1.2341
C 0.4996 -0.6144 -1.0258
C 1.5415 -1.4355 -1.0037
Cl 2.5241 -1.7084 -2.3975
H -1.2709 2.9384 0.8618
H -2.3276 1.5402 0.2769
H 0.6873 1.4516 0.8665
H -1.3970 -0.5936 -0.0865
H -0.4202 -0.9571 2.0158
H 0.2363 -0.0835 -1.9310
H 1.8442 -1.9881 -0.1300

14
C=C[C@H](O)/C=C/Cl conformer 2, 0.036 eV
C 0.1047 -1.4059 -1.7587
C -0.4912 -0.3973 -1.1254
C -0.4258 -0.2070 0.3609
O -1.7330 -0.2542 0.9302
C 0.1398 1.1331 0.7105
C 1.2858 1.2609 1.3674
Cl 1.9797 2.7930 1.7467
H 0.0390 -1.5203 -2.8305
H 0.6855 -2.1393 -1.2143
H -1.0731 0.3365 -1.6721
H 0.2076 -0.9904 0.7911
H -2.1713 -1.0364 0.5862
H -0.4207 2.0048 0.3974
H 1.8731 0.4225 1.7105

14
C=C[C@H](O)/C=C/Cl conformer 3, 0.037 eV
C -1.3360 1.5870 -0.5653
C -0.1054 1.1145 -0.3870
C 0.3458 -0.2560 -0.8058
O -0.6718 -1.0063 -1.4509
C 0.9322 -1.0663 0.3201
C 0.8267 -0.7314 1.6017
Cl 1.4626 -1.7121 2.8704
H -1.5962 2.5882 -0.2560
H -2.0995 0.9908 -1.0436
H 0.6553 1.7392 0.0672
H 1.1202 -0.1373 -1.5679
H -1.2959 -1.2856 -0.7757
H 1.4193 -1.9919 0.0418
H 0.3426 0.1672 1.9512

14
C=C[C@H](O)/C=C/Cl conformer 4, 0.043 eV
C -1.4990 -1.1480 1.3807
C -0.3210 -0.5442 1.2477
C -0.0618 0.6194 0.3267
O -1.1595 0.9150 -0.5069
C 1.2107 0.3872 -0.4490
C 1.2939 0.5690 -1.7607
Cl 2.7493 0.2874 -2.6453
H -2.3707 -0.8097 0.8389
H -1.6195 -1.9865 2.0499
H 0.5323 -0.8890 1.8206
H 0.0765 1.5158 0.9389
H -1.3832 0.1097 -0.9826
H 2.0801 0.0603 0.1076
H 0.4718 0.9135 -2.3667

**C[C@H](N)C(=O)c1nn[nH]n1**

{"conformer": "1", "shape": "C1-C2-N3-H15 -68°; C1-C2-C4-O5 104°; C2-C4-C6-N7 -8°", "delta_e_ev": 0.000}
{"conformer": "2", "shape": "C1-C2-N3-H15 -68°; C1-C2-C4-O5 102°; C2-C4-C6-N7 173°", "delta_e_ev": 0.034}
{"conformer": "3", "shape": "C1-C2-N3-H15 41°; C1-C2-C4-O5 100°; C2-C4-C6-N7 -4°", "delta_e_ev": 0.041}
{"conformer": "4", "shape": "C1-C2-N3-H15 -63°; C1-C2-C4-O5 -114°; C2-C4-C6-N7 4°", "delta_e_ev": 0.044}
{"conformer": "5", "shape": "C1-C2-N3-H15 92°; C1-C2-C4-O5 121°; C2-C4-C6-N7 -16°", "delta_e_ev": 0.073}

17
C[C@H](N)C(=O)c1nn[nH]n1 conformer 1, 0.000 eV
C 1.7971 0.6814 -0.1719
C 0.4103 1.1891 0.2172
N 0.5352 2.2946 1.1451
C -0.3873 0.0211 0.7838
O -0.5894 -0.1256 1.9664
C -0.9020 -0.9789 -0.1959
N -0.8357 -0.8188 -1.5409
N -1.3931 -1.8754 -2.0661
N -1.7657 -2.6197 -1.0379
N -1.4913 -2.1201 0.1470
H 2.3656 1.5015 -0.6024
H 1.7372 -0.1281 -0.8962
H 2.3234 0.3233 0.7137
H -0.0969 1.5365 -0.6840
H 0.8986 1.9488 2.0256
H -0.3777 2.6754 1.3581
H -2.2282 -3.5051 -1.1615

17
C[C@H](N)C(=O)c1nn[nH]n1 conformer 2, 0.034 eV
C 0.2685 -1.5290 -1.0717
C -0.5493 -1.0777 0.1364
N -1.7343 -1.9023 0.2578
C -0.8685 0.4051 -0.0251
O -1.9476 0.8040 -0.3936
C 0.2274 1.3735 0.2642
N 0.1475 2.7100 0.0422
N 1.2856 3.2112 0.4282
N 2.0025 2.1854 0.8625
N 1.3983 1.0184 0.7850
H -0.3197 -1.4094 -1.9822
H 1.1864 -0.9533 -1.1721
H 0.5176 -2.5808 -0.9580
H 0.0579 -1.1986 1.0349
H -2.3527 -1.7088 -0.5215
H -2.2539 -1.6458 1.0875
H 2.9343 2.2983 1.2255

17
C[C@H](N)C(=O)c1nn[nH]n1 conformer 3, 0.041 eV
C -1.1667 -1.0029 -1.0789
C 0.3222 -0.6340 -1.0199
N 1.2221 -1.6366 -1.5561
C 0.6858 -0.4011 0.4304
O 1.2495 -1.2280 1.1075
C 0.2640 0.8998 1.0221
N -0.3408 1.8897 0.3199
N -0.5507 2.8640 1.1619
N -0.0733 2.4335 2.3183
N 0.4438 1.2251 2.2984
H -1.4517 -1.1814 -2.1148
H -1.7944 -0.2023 -0.6897
H -1.3494 -1.9132 -0.5074
H 0.4642 0.3059 -1.5557
H 0.8419 -2.0329 -2.4041
H 1.3379 -2.3839 -0.8826
H -0.1045 2.9983 3.1508

17
C[C@H](N)C(=O)c1nn[nH]n1 conformer 4, 0.044 eV
C -1.1027 -0.6691 1.5965
C -0.7424 0.7172 1.0817
N -1.7326 1.1569 0.1077
C 0.6853 0.7547 0.5572
O 1.5588 1.4035 1.0853
C 1.0090 -0.0405 -0.6710
N 0.1101 -0.7377 -1.4113
N 0.7811 -1.3012 -2.3787
N 2.0361 -0.9325 -2.1897
N 2.2438 -0.1526 -1.1519
H -1.1611 -1.3821 0.7757
H -0.3659 -1.0224 2.3171
H -2.0753 -0.6217 2.0809
H -0.7444 1.4229 1.9123
H -1.7374 0.5417 -0.6959
H -1.5394 2.0954 -0.2149
H 2.7769 -1.2326 -2.8013